A relaxed molecule, computed positions (Å). Atoms in the order of the SMILES, hydrogens last

N#CCc1ccc(CCl)cc1

atom x y z
N1 4.283 -0.729 -0.018
C2 3.251 -1.252 0.004
C3 1.937 -1.898 0.039
C4 0.812 -0.888 0.009
C5 0.023 -0.743 -1.126
C6 -1.005 0.192 -1.152
C7 -1.255 0.996 -0.044
C8 -2.371 1.988 -0.062
Cl9 -3.890 1.262 0.570
C10 -0.462 0.849 1.093
C11 0.563 -0.085 1.120
H12 1.886 -2.503 0.943
H13 1.866 -2.574 -0.812
H14 0.211 -1.359 -1.994
H15 -1.620 0.294 -2.036
H16 -2.594 2.326 -1.069
H17 -2.160 2.843 0.571
H18 -0.652 1.466 1.961
H19 1.178 -0.185 2.005